Computed isomers (gas phase, 298.15 K)

**C12H16S (±1 kJ/mol)**

isomer                         enthalpy above the lowest of these (kJ/mol)
S[C@@H]1CCC[C@H](c2ccccc2)C1   0.0
S[C@@H]1CCC[C@@H](c2ccccc2)C1  4.8

**C4H5FO2S (±1.5 kJ/mol)**

isomer                   enthalpy above the lowest of these (kJ/mol)
O=C1O[C@@H](S)C[C@@H]1F  39.8
O=C1O[C@@H](F)C[C@@H]1S  0.0

**C10H7F2N (±2 kJ/mol)**

isomer                     enthalpy above the lowest of these (kJ/mol)
N#Cc1cccc(/C=C/C(F)F)c1    73.5
FC(F)c1ccnc2ccccc12        0.0
N#Cc1ccc(/C=C/C(F)F)cc1    72.9
Fc1ccc(-c2ccc(F)[nH]2)cc1  55.1